# Calculated conformers of C[C@@H]1CSC[C@@H](OCOCS(C)(=O)=O)C1 (isolated molecules, atoms numbered as in the SMILES, hydrogens last, ±0.1 kcal/mol)

| conformer | shape | ΔE (kcal/mol) |
| --- | --- | --- |
| 1 | C5-C6-O7-C8 -83°; C6-O7-C8-O9 -73°; O7-C8-O9-C10 -61°; C8-O9-C10-S11 132°; O9-C10-S11-C12 55°; C1 on C2 axial; O7 on C6 equatorial | 0.00 |
| 2 | C5-C6-O7-C8 -155°; C6-O7-C8-O9 75°; O7-C8-O9-C10 75°; C8-O9-C10-S11 -87°; O9-C10-S11-C12 92°; C1 on C2 equatorial; O7 on C6 axial | 0.98 |
| 3 | C5-C6-O7-C8 -86°; C6-O7-C8-O9 -70°; O7-C8-O9-C10 -64°; C8-O9-C10-S11 170°; O9-C10-S11-C12 -57°; C1 on C2 axial; O7 on C6 equatorial | 2.34 |
| 4 | C5-C6-O7-C8 -147°; C6-O7-C8-O9 71°; O7-C8-O9-C10 64°; C8-O9-C10-S11 -179°; O9-C10-S11-C12 57°; C1 on C2 axial; O7 on C6 equatorial | 2.76 |
| 5 | C5-C6-O7-C8 -151°; C6-O7-C8-O9 72°; O7-C8-O9-C10 52°; C8-O9-C10-S11 61°; O9-C10-S11-C12 -93°; C1 on C2 axial; O7 on C6 equatorial | 3.42 |